A distorted molecule, calculated positions (Å) and forces (eV/Å, ±0.009). Atoms in the order of the SMILES, hydrogens last

COc1ncccc1CC(=O)O

Energy above the relaxed shape: 4.561 eV

atom,x (Å),y (Å),z (Å),Fx (eV/Å),Fy (eV/Å),Fz (eV/Å)
C1,1.598,2.093,-1.235,-1.032,-2.394,-3.020
O2,0.501,1.035,-1.030,2.491,2.056,-0.384
C3,0.780,0.167,-0.010,-2.225,0.734,-2.547
N4,1.873,0.113,0.611,4.432,2.367,0.762
C5,2.151,-0.719,1.542,-3.696,-5.790,0.927
C6,1.131,-1.901,1.824,0.599,9.257,-7.406
C7,-0.027,-1.791,1.074,-1.236,-1.248,1.067
C8,-0.214,-0.717,0.127,0.402,-3.640,2.816
C9,-1.339,-0.612,-0.689,-8.547,-2.451,6.813
C10,-2.441,0.495,-0.301,5.716,0.554,4.463
O11,-2.257,1.175,0.724,-1.117,-1.278,-1.819
O12,-3.309,0.734,-1.186,-2.664,0.445,-2.397
H13,1.219,2.818,-2.043,0.380,-1.059,1.776
H14,1.785,2.393,-0.271,0.421,1.669,1.809
H15,2.547,1.600,-1.608,-1.238,0.375,0.280
H16,3.100,-0.953,1.964,0.899,1.020,0.202
H17,1.322,-2.418,2.573,1.350,-5.175,6.271
H18,-0.835,-2.611,1.358,1.337,2.015,-1.256
H19,-2.158,-1.679,-0.581,2.411,2.600,0.190
H20,-1.396,-0.618,-1.616,1.067,0.282,-8.616
H21,-3.840,1.506,-0.918,0.254,-0.338,0.068